**Bonds broken and formed (calculated, isolated molecules, 298.15 K, bond dissociation enthalpies in kcal/mol, ±0.5 kcal/mol)**

CP(C)C=CCS + hydrogen chloride, Cl → SCCl + C=CP(C)C
Broken: C-C in CP(C)C=CCS 93.9, Cl-H in hydrogen chloride, Cl 103.0
Formed: C-Cl in SCCl 76.0, C-H in C=CP(C)C 109.2
ΔH = 196.9 - 185.2 = 11.7 kcal/mol

CC(C)CC(O)CC(F)(F)F + hydrogen sulfide, S → FC(F)(F)CS + CC(C)CCO
Broken: C-C in CC(C)CC(O)CC(F)(F)F 88.9, S-H in hydrogen sulfide, S 90.9
Formed: C-S in FC(F)(F)CS 75.4, C-H in CC(C)CCO 94.4
ΔH = 179.8 - 169.8 = 10.0 kcal/mol